Relaxed molecules, calculated positions (Å). Atoms in the order of the SMILES, hydrogens last

atom,x (Å),y (Å),z (Å)
C1,1.358,1.358,-0.047
C2,0.733,0.172,-0.090
C3,1.481,-1.087,-0.429
C4,-0.711,0.033,0.199
C5,-1.155,-1.066,1.122
C6,-1.625,0.822,-0.384
O7,-1.394,1.820,-1.275
H8,0.841,2.257,0.264
H9,2.410,1.442,-0.282
H10,2.513,-0.866,-0.692
H11,1.007,-1.607,-1.263
H12,1.483,-1.773,0.418
H13,-2.232,-1.025,1.275
H14,-0.671,-0.980,2.096
H15,-0.911,-2.052,0.724
H16,-2.682,0.697,-0.195
H17,-0.444,1.854,-1.440

Bonds of each atom but hydrogen, with their lengths:
C1: C2 1.341, H8 1.083, H9 1.081
C2: C1 1.341, C3 1.503, C4 1.479
C3: C2 1.503, H10 1.088, H11 1.091, H12 1.090
C4: C2 1.479, C5 1.502, C6 1.341
C5: C4 1.502, H13 1.089, H14 1.091, H15 1.091
C6: C4 1.341, O7 1.358, H16 1.081
O7: C6 1.358, H17 0.965

Double bonds: C1=C2, C4=C6

C4=C6 Z: C2 and O7 on the same side

SMILES: C=C(C)/C(C)=C\O


atom,x (Å),y (Å),z (Å)
N1,-2.253,0.575,-2.267
C2,-1.497,1.147,-1.605
C3,-0.511,1.855,-0.804
C4,-1.060,2.358,0.535
O5,-2.166,2.718,0.788
O6,-0.048,2.360,1.430
C7,1.161,1.851,0.840
C8,0.733,1.044,-0.389
C9,0.426,-0.404,-0.097
C10,0.725,-1.368,-1.059
C11,0.435,-2.708,-0.835
C12,-0.162,-3.100,0.357
C13,-0.468,-2.145,1.320
C14,-0.177,-0.805,1.096
H15,-0.199,2.747,-1.354
H16,1.790,2.698,0.566
H17,1.662,1.247,1.589
H18,1.494,1.097,-1.164
H19,1.185,-1.065,-1.992
H20,0.676,-3.442,-1.590
H21,-0.387,-4.142,0.534
H22,-0.935,-2.442,2.248
H23,-0.424,-0.077,1.858

Bonds of each atom but hydrogen, with their lengths:
N1: C2 1.156
C2: N1 1.156, C3 1.454
C3: C2 1.454, C4 1.532, C8 1.542, H15 1.093
C4: C3 1.532, O5 1.190, O6 1.351
O5: C4 1.190
O6: C4 1.351, C7 1.438
C7: O6 1.438, C8 1.531, H16 1.090, H17 1.085
C8: C3 1.542, C7 1.531, C9 1.509, H18 1.087
C9: C8 1.509, C10 1.394, C14 1.396
C10: C9 1.394, C11 1.389, H19 1.083
C11: C10 1.389, C12 1.390, H20 1.080
C12: C11 1.390, C13 1.390, H21 1.081
C13: C12 1.390, C14 1.389, H22 1.081
C14: C9 1.396, C13 1.389, H23 1.082

Double bond: C4=O5
Triple bond: N1#C2
Aromatic bonds: C9:C10, C9:C14, C10:C11, C11:C12, C12:C13, C13:C14

SMILES: N#C[C@H]1C(=O)OC[C@H]1c1ccccc1


atom,x (Å),y (Å),z (Å)
O1,0.646,0.141,-1.493
C2,-0.097,0.318,-0.380
C3,0.210,1.107,0.663
C4,1.424,1.936,0.825
F5,2.149,1.570,1.890
F6,2.259,1.871,-0.241
F7,1.133,3.231,0.996
C8,-1.325,-0.522,-0.418
Si9,-0.946,-2.364,-0.265
H10,1.442,0.678,-1.442
H11,-0.476,1.160,1.493
H12,-1.838,-0.356,-1.367
H13,-2.000,-0.236,0.387
H14,-0.196,-2.846,-1.437
H15,-2.225,-3.094,-0.169
H16,-0.157,-2.594,0.960

Bonds of each atom but hydrogen, with their lengths:
O1: C2 1.350, H10 0.962
C2: O1 1.350, C3 1.343, C8 1.488
C3: C2 1.343, C4 1.479, H11 1.078
C4: C3 1.479, F5 1.339, F6 1.356, F7 1.338
F5: C4 1.339
F6: C4 1.356
F7: C4 1.338
C8: C2 1.488, Si9 1.887, H12 1.091, H13 1.089
Si9: C8 1.887, H14 1.473, H15 1.476, H16 1.475

Double bond: C2=C3

C2=C3 Z: O1 and C4 on the same side

SMILES: O/C(=C\C(F)(F)F)C[SiH3]


atom,x (Å),y (Å),z (Å)
C1,0.976,1.002,-1.239
P2,1.445,0.115,0.297
C3,1.148,1.451,1.522
C4,-0.079,-0.928,0.575
C5,-1.398,-0.211,0.482
C6,-1.980,-0.548,-0.669
O7,-1.297,-1.469,-1.407
C8,-0.255,-1.972,-0.543
H9,0.932,0.301,-2.072
H10,1.747,1.739,-1.460
H11,0.013,1.504,-1.147
H12,1.934,2.200,1.426
H13,0.183,1.938,1.380
H14,1.199,1.042,2.531
H15,0.068,-1.420,1.537
H16,-1.779,0.508,1.187
H17,-2.894,-0.192,-1.116
H18,0.634,-2.132,-1.149
H19,-0.595,-2.927,-0.137

Bonds of each atom but hydrogen, with their lengths:
C1: P2 1.835, H9 1.090, H10 1.089, H11 1.090
P2: C1 1.835, C3 1.837, C4 1.868
C3: P2 1.837, H12 1.090, H13 1.090, H14 1.090
C4: P2 1.868, C5 1.504, C8 1.540, H15 1.090
C5: C4 1.504, C6 1.333, H16 1.077
C6: C5 1.333, O7 1.364, H17 1.078
O7: C6 1.364, C8 1.444
C8: C4 1.540, O7 1.444, H18 1.088, H19 1.092

Double bond: C5=C6

SMILES: CP(C)[C@H]1C=COC1


atom,x (Å),y (Å),z (Å)
N1,0.774,-1.350,0.561
C2,-0.047,-0.841,-0.477
O3,0.748,-0.515,-1.552
C4,-0.972,0.275,0.005
C5,-0.312,1.654,0.023
C6,1.012,1.737,0.769
O7,0.935,1.205,2.080
N8,-1.033,-1.967,-0.990
O9,-1.299,-1.961,-2.183
O10,-1.504,-2.718,-0.159
H11,1.478,-1.966,0.174
H12,0.207,-1.868,1.221
H13,0.204,-0.617,-2.344
H14,-1.325,0.008,1.000
H15,-1.843,0.314,-0.651
H16,-0.149,1.995,-1.001
H17,-1.025,2.341,0.483
H18,1.297,2.784,0.869
H19,1.794,1.233,0.200
H20,1.059,0.256,1.973

Bonds of each atom but hydrogen, with their lengths:
N1: C2 1.418, H11 1.012, H12 1.013
C2: N1 1.418, O3 1.376, C4 1.528, N8 1.582
O3: C2 1.376, H13 0.966
C4: C2 1.528, C5 1.529, H14 1.089, H15 1.091
C5: C4 1.529, C6 1.522, H16 1.092, H17 1.092
C6: C5 1.522, O7 1.417, H18 1.090, H19 1.091
O7: C6 1.417, H20 0.963
N8: C2 1.582, O9 1.222, O10 1.215
O9: N8 1.222
O10: N8 1.215

Double bond: N8=O9

SMILES: N[C@](O)(CCCO)[N+](=O)[O-]


atom,x (Å),y (Å),z (Å)
C1,0.491,-3.013,-1.725
C2,-0.025,-1.786,-1.694
C3,0.774,-0.563,-1.379
N4,0.226,0.086,-0.190
C5,0.774,1.317,0.154
O6,1.585,1.890,-0.540
N7,0.295,1.837,1.343
B8,-0.989,1.643,1.968
O9,-1.212,2.355,3.107
O10,-1.953,0.814,1.477
H11,-0.115,-3.872,-1.966
H12,1.540,-3.182,-1.521
H13,-1.079,-1.635,-1.900
H14,1.828,-0.816,-1.244
H15,0.717,0.161,-2.191
H16,0.116,-0.540,0.596
H17,0.835,2.634,1.641
H18,-2.096,2.214,3.445
H19,-1.711,0.453,0.618

Bonds of each atom but hydrogen, with their lengths:
C1: C2 1.331, H11 1.079, H12 1.082
C2: C1 1.331, C3 1.494, H13 1.085
C3: C2 1.494, N4 1.461, H14 1.092, H15 1.089
N4: C3 1.461, C5 1.391, H16 1.011
C5: N4 1.391, O6 1.211, N7 1.383
O6: C5 1.211
N7: C5 1.383, B8 1.441, H17 1.008
B8: N7 1.441, O9 1.362, O10 1.363
O9: B8 1.362, H18 0.957
O10: B8 1.363, H19 0.963

Double bonds: C1=C2, C5=O6

SMILES: C=CCNC(=O)NB(O)O